Bond strengths of C#Cc1cccc(S(=O)(=O)NCS)c1 (computed, isolated molecules, 298.15 K, ±0.6 kcal/mol)

bond: radicals formed, bond dissociation enthalpy (kcal/mol)
- C-C: [C]#C + O=S(=O)(NCS)c1c[c]ccc1, 138.9
- C-H: [C]#Cc1cccc(S(=O)(=O)NCS)c1 + [H] (hydrogen atom), 132.2
- C-H: C#Cc1[c]c(S(=O)(=O)NCS)ccc1 + [H] (hydrogen atom), 115.3
- C-H: C#Cc1cc[c]c(S(=O)(=O)NCS)c1 + [H] (hydrogen atom), 114.6
- C-H: C#Cc1[c]ccc(S(=O)(=O)NCS)c1 + [H] (hydrogen atom), 114.4
- C-H: C#Cc1c[c]cc(S(=O)(=O)NCS)c1 + [H] (hydrogen atom), 113.5
- N-H: C#Cc1cccc(S(=O)(=O)[N]CS)c1 + [H] (hydrogen atom), 100.3
- C-H: C#Cc1cccc(S(=O)(=O)N[CH]S)c1 + [H] (hydrogen atom), 91.9
- S-H: C#Cc1cccc(S(=O)(=O)NC[S])c1 + [H] (hydrogen atom), 87.8
- C-S: C#Cc1c[c]ccc1 + O=[S](=O)NCS, 85.0
- C-N: C#Cc1cccc(S([NH])(=O)=O)c1 + [CH2]S, 82.7
- N-S: C#Cc1cccc([S](=O)=O)c1 + [NH]CS, 72.9
- C-S: C#Cc1cccc(S(=O)(=O)N[CH2])c1 + [SH] (sulfanyl radical), 69.3